Computed proton affinities (isolated molecules, 298.15 K, from a machine-learned potential, ±0.6 kcal/mol)

**O=C(COO)OCCl**

ion formed,atom,proton affinity (kcal/mol)
OOCC(=[OH+])OCCl,O,193.7
O=C(COO)[OH+]CCl,O,177.4

**O=C(COS(=O)(=O)O)OCCc1ccccc1**

ion formed,atom,proton affinity (kcal/mol)
O=S(=O)(O)OCC(=[OH+])OCCc1ccccc1,O,198.0
O=C(COS(=O)(=O)O)[OH+]CCc1ccccc1,O,185.1